Computed tautomers (isolated molecules, 298.15 K, ±1.4 to 3 kJ/mol)

{"tautomer_a": "CC(C)=C1C=C(Cc2ccccc2)C=CN1", "tautomer_b": "CC(C)c1cc(Cc2ccccc2)ccn1", "delta_h_a_to_b_kj_per_mol": -91.4, "delta_g_a_to_b_kj_per_mol": -86.6}
{"tautomer_a": "NN1CCC(CO)C=C1O", "tautomer_b": "NN1CCC(CO)CC1=O", "delta_h_a_to_b_kj_per_mol": -85.2, "delta_g_a_to_b_kj_per_mol": -91.4}
{"tautomer_a": "C=C(O)NC1CCN(C(N)=O)C(=O)C1", "tautomer_b": "CC(=O)NC1CCN(C(N)=O)C(=O)C1", "delta_h_a_to_b_kj_per_mol": -102.3, "delta_g_a_to_b_kj_per_mol": -106.5}
{"tautomer_a": "C=C(O)NC1C=C(O)N(C(=N)O)CC1", "tautomer_b": "CC(=O)NC1CCN(C(N)=O)C(=O)C1", "delta_h_a_to_b_kj_per_mol": -247.2, "delta_g_a_to_b_kj_per_mol": -252.6}
{"tautomer_a": "CC(=O)NC1CCN(C(=N)O)C(=O)C1", "tautomer_b": "CC(=O)NC1CCN(C(N)=O)C(=O)C1", "delta_h_a_to_b_kj_per_mol": -57.0, "delta_g_a_to_b_kj_per_mol": -59.2}
{"tautomer_a": "CC(=O)NC1C=C(O)N(C(N)=O)CC1", "tautomer_b": "CC(=O)NC1CCN(C(N)=O)C(=O)C1", "delta_h_a_to_b_kj_per_mol": -75.9, "delta_g_a_to_b_kj_per_mol": -79.0}
{"tautomer_a": "CC#CCN=C(O)CF", "tautomer_b": "CC#CCNC(=O)CF", "delta_h_a_to_b_kj_per_mol": -68.2, "delta_g_a_to_b_kj_per_mol": -69.5}
{"tautomer_a": "CC#CCNC(O)=CF", "tautomer_b": "CC#CCNC(=O)CF", "delta_h_a_to_b_kj_per_mol": -114.9, "delta_g_a_to_b_kj_per_mol": -117.1}
{"tautomer_a": "CC(=O)OC1CC(C=O)CCC1=C(N)O", "tautomer_b": "CC(=O)OC1CC(C=O)CCC1C(N)=O", "delta_h_a_to_b_kj_per_mol": -73.5, "delta_g_a_to_b_kj_per_mol": -78.7}
{"tautomer_a": "C=C(O)OC1CC(=CO)CCC1C(N)=O", "tautomer_b": "CC(=O)OC1CC(C=O)CCC1C(N)=O", "delta_h_a_to_b_kj_per_mol": -132.0, "delta_g_a_to_b_kj_per_mol": -137.9}
{"tautomer_a": "CC(=O)OC1CC(C=O)CCC1C(=N)O", "tautomer_b": "CC(=O)OC1CC(C=O)CCC1C(N)=O", "delta_h_a_to_b_kj_per_mol": -49.8, "delta_g_a_to_b_kj_per_mol": -51.8}
{"tautomer_a": "CC(=O)OC1CC(=CO)CCC1C(=N)O", "tautomer_b": "CC(=O)OC1CC(C=O)CCC1C(N)=O", "delta_h_a_to_b_kj_per_mol": -80.2, "delta_g_a_to_b_kj_per_mol": -83.4}
{"tautomer_a": "O=CC1CCCC1=CO", "tautomer_b": "O=CC1CCCC1C=O", "delta_h_a_to_b_kj_per_mol": -20.7, "delta_g_a_to_b_kj_per_mol": -24.8}
{"tautomer_a": "OC=C1CCCC1=CO", "tautomer_b": "O=CC1CCCC1C=O", "delta_h_a_to_b_kj_per_mol": -46.2, "delta_g_a_to_b_kj_per_mol": -50.0}
{"tautomer_a": "COC(=O)C1=CC=CCC1=O", "tautomer_b": "COC(=O)C1C=CC=CC1=O", "delta_h_a_to_b_kj_per_mol": 6.5, "delta_g_a_to_b_kj_per_mol": 6.8}
{"tautomer_a": "COC(=O)c1ccccc1O", "tautomer_b": "COC(=O)C1C=CC=CC1=O", "delta_h_a_to_b_kj_per_mol": 124.5, "delta_g_a_to_b_kj_per_mol": 119.0}
{"tautomer_a": "O=C1CC=C(S)S1", "tautomer_b": "Oc1ccc(S)s1", "delta_h_a_to_b_kj_per_mol": 20.7, "delta_g_a_to_b_kj_per_mol": 21.4}
{"tautomer_a": "O=C1CCC(=S)S1", "tautomer_b": "Oc1ccc(S)s1", "delta_h_a_to_b_kj_per_mol": 41.2, "delta_g_a_to_b_kj_per_mol": 39.8}
{"tautomer_a": "OC1=CCC(=S)S1", "tautomer_b": "Oc1ccc(S)s1", "delta_h_a_to_b_kj_per_mol": -30.2, "delta_g_a_to_b_kj_per_mol": -31.4}
{"tautomer_a": "CS(=O)(=O)CC(O)=Cc1ccc(N)cc1", "tautomer_b": "CS(=O)(=O)CC(=O)Cc1ccc(N)cc1", "delta_h_a_to_b_kj_per_mol": -20.8, "delta_g_a_to_b_kj_per_mol": -23.2}
{"tautomer_a": "CS(=O)(=O)C=C(O)Cc1ccc(N)cc1", "tautomer_b": "CS(=O)(=O)CC(=O)Cc1ccc(N)cc1", "delta_h_a_to_b_kj_per_mol": -15.8, "delta_g_a_to_b_kj_per_mol": -18.3}
{"tautomer_a": "CCC(Cl)=C(O)O", "tautomer_b": "CCC(Cl)C(=O)O", "delta_h_a_to_b_kj_per_mol": -88.1, "delta_g_a_to_b_kj_per_mol": -86.1}